Computed geometry (isolated molecules, Å, at the energy minimum)

19
C6H8F2O2Si
H -3.3080 -0.4002 3.4648
H -3.8611 -1.7526 1.1603
H 1.1890 -1.6162 -0.1794
Si 0.6761 -0.3207 0.3051
H -0.7405 0.4922 3.1189
O 0.4246 0.6413 -1.0054
O -1.9424 -1.2273 0.6140
F 3.0237 1.1491 -3.3878
H 1.3152 -0.5391 -2.4680
C 1.0994 0.5057 -2.2290
H 1.6066 0.2937 1.2657
C -0.9194 -0.5186 1.2018
H 2.3024 2.3047 -1.9286
H 0.4809 0.9300 -3.0179
C -2.9793 -1.2300 1.4825
C -2.6680 -0.5511 2.6145
F 3.2222 0.6762 -1.2580
C 2.4085 1.2521 -2.1844
C -1.3298 -0.0892 2.4312
SMILES: FC(F)CO[SiH2]c1ccco1

15
C3H7ClF2OSi
H 1.3061 1.2947 1.6474
H -1.2341 0.2120 -2.5427
Cl 0.5250 -0.8900 2.0042
F -2.6466 1.2308 0.0011
C 1.6979 0.2280 -0.1777
H 1.9396 -0.7936 -0.4811
H -0.3772 -1.6902 -1.2711
C 1.6540 0.3175 1.3270
H 2.4889 0.8904 -0.5337
O 0.4903 0.6580 -0.7611
Si -0.7678 -0.2686 -1.2352
F -3.3063 -0.7803 -0.6222
H 2.6319 0.1100 1.7521
H -2.1409 -0.4366 0.9579
C -2.2608 -0.0823 -0.0646
SMILES: FC(F)[SiH2]OCCCl